Computed isomers (isolated molecules, 298.15 K):

C9H16O2 (±0.009 eV):

isomer: ΔH relative to the lowest isomer listed (eV)
CC[C@@H]1C[C@@H](CO)CCC1=O: 0.071
CC[C@@H]1C[C@H](CO)CCC1=O: 0.000

C6H7N3O4S (±0.03 eV):

O=[N+]([O-])/C=C/OCCc1snnc1O: 5.040
Cc1c(S(N)(=O)=O)ccnc1[N+](=O)[O-]: 3.595
CS(=O)(=O)/C(=N/OC=O)c1cc[nH]n1: 3.259
NS(=O)(=O)Cc1cccc([N+](=O)[O-])n1: 3.218
COC(=O)c1cc(S(N)(=O)=O)ncn1: 0.905
COC(=O)c1ncncc1S(N)(=O)=O: 0.894
CC(=O)Oc1nccnc1S(N)(=O)=O: 0.777
CS(=O)(=O)c1cc(C(=O)O)nc(N)n1: 0.000

C7H11BO2 (±0.009 eV):

C=C(/C=C\B(O)O)C1CC1: 0.164
C=C(/C=C/B(O)O)C1CC1: 0.000

C5H6F2O2 (±0.008 eV):

COC(=O)/C=C\C(F)F: 0.054
COC(=O)/C=C/C(F)F: 0.000

C12H22 (±0.01 eV):

CC(C)(C)[C@@H]1CC[C@@H]2CC[C@H]2C1: 0.371
CC(C)(C)[C@@H]1CC[C@H]2CC[C@@H]2C1: 0.229
CC(C)(C)[C@@H]1CC[C@@H]2CC[C@@H]2C1: 0.001
CC(C)(C)[C@@H]1CC[C@H]2CC[C@H]2C1: 0.000

C16H23NO2S2 (±0.013 eV):

Cc1cc(S)cnc1CC[C@@H]1CCC[C@@H]2CSCO[C@H]2O1: 0.119
Cc1cc(S)cnc1CC[C@@H]1CCC[C@H]2CSCO[C@H]2O1: 0.062
Cc1cc(S)cnc1CC[C@@H]1CCC[C@H]2CSCO[C@@H]2O1: 0.052
Cc1cc(S)cnc1CC[C@@H]1CCC[C@@H]2CSCO[C@@H]2O1: 0.000